Bonds broken and formed, calculated (isolated molecules, 298.15 K, bond dissociation enthalpies in kJ/mol, ±1.9 kJ/mol)

CN(C)CC=[N+]=[N-] + ammonia (N) → [N-]=[N+]=CN + trimethylamine (CN(C)C)
Broken: C-C in CN(C)CC=[N+]=[N-] 329.5, N-H in ammonia (N) 448.6
Formed: C-N in [N-]=[N+]=CN 337.4, C-H in trimethylamine (CN(C)C) 386.8
ΔH = 778.1 - 724.2 = 53.9 kJ/mol